Distorted molecules: calculated positions (Å) and forces (kcal/mol/Å, ±0.2); atoms in the order of the SMILES, hydrogens last

C[S@@](=O)[C@H](Cl)CCO

Energy above the relaxed shape: 92.5 kcal/mol

atom x y z Fx Fy Fz
C1 0.186 0.115 -2.064 13.4 31.8 -4.6
S2 1.463 0.378 -0.886 30.5 119.9 52.0
O3 1.321 1.850 -0.072 10.0 -81.1 -59.2
C4 0.987 -0.695 0.314 -50.1 -94.2 163.6
Cl5 1.583 -2.522 -0.068 -13.1 46.3 -1.3
C6 -0.673 -0.871 0.770 98.4 25.5 103.5
C7 -1.106 0.495 1.372 17.0 -61.1 106.7
O8 -1.102 1.292 0.371 -19.7 131.7 -114.3
H9 0.347 -0.959 -2.195 -13.3 2.4 -16.2
H10 -0.815 0.489 -1.743 21.4 -11.6 -7.5
H11 0.713 0.758 -2.812 -30.2 -19.6 -9.3
H12 1.408 -0.574 1.507 -6.9 7.0 -90.8
H13 -1.125 -0.913 -0.135 -49.7 -38.1 -50.0
H14 -0.581 -1.583 1.689 -16.5 5.1 -58.2
H15 -2.149 0.482 1.979 48.2 -7.7 -32.6
H16 -0.307 0.788 2.126 -20.8 -8.9 -5.9
H17 -0.355 1.983 0.212 -18.8 -47.4 24.0

CO[C@@H]1CC[C@@H](C(C)C)C1=O

Energy above the relaxed shape: 10.2 kcal/mol

atom x y z Fx Fy Fz
C1 2.623 -2.566 -1.175 1.1 -0.6 0.6
O2 1.344 -2.188 -1.658 -1.5 -0.2 0.6
C3 0.560 -1.532 -0.703 8.8 3.8 -0.5
C4 -0.905 -1.495 -1.103 -1.0 1.7 -0.2
C5 -1.471 -0.338 -0.272 0.8 -1.3 0.1
C6 -0.386 0.742 -0.366 9.8 0.5 -0.3
C7 -0.326 1.817 0.718 0.8 1.9 0.7
C8 -0.103 1.233 2.109 -0.4 -0.1 0.2
C9 -1.575 2.688 0.689 -0.7 -0.3 -0.1
C10 0.906 -0.053 -0.498 118.6 50.4 2.6
O11 2.133 0.456 -0.467 -136.6 -56.5 -2.9
H12 2.523 -3.230 -0.310 -0.2 0.3 -0.4
H13 3.112 -3.105 -1.981 -0.4 0.0 -0.1
H14 3.217 -1.698 -0.897 -0.7 0.4 -0.1
H15 0.659 -2.020 0.281 0.1 0.6 0.1
H16 -1.410 -2.442 -0.933 0.6 -0.2 0.2
H17 -0.963 -1.262 -2.168 0.2 -0.1 0.1
H18 -1.601 -0.658 0.764 0.2 0.2 0.0
H19 -2.437 0.005 -0.634 0.2 0.4 -0.3
H20 -0.497 1.246 -1.335 0.3 0.0 0.1
H21 0.540 2.439 0.477 -0.3 -0.5 -0.1
H22 0.042 2.035 2.832 0.0 -0.1 -0.1
H23 0.781 0.596 2.140 0.1 0.1 -0.2
H24 -0.963 0.650 2.439 0.0 -0.1 0.0
H25 -1.506 3.490 1.423 0.1 -0.4 -0.3
H26 -2.465 2.099 0.924 0.1 0.2 0.0
H27 -1.720 3.139 -0.293 -0.1 0.0 0.2